Calculated positions (Å) and forces (eV/Å, ±0.009), distorted molecules. Atoms in the order of the SMILES, hydrogens last

# CN(C)C(=O)Cc1ccco1

Energy above the relaxed shape: 5.336 eV

atom x y z Fx Fy Fz
C1 -2.233 1.092 1.444 -4.997 -1.564 -0.684
N2 -1.572 0.523 0.302 2.220 -0.424 -1.239
C3 -0.782 1.463 -0.533 -12.113 9.128 14.657
C4 -1.334 -0.857 0.214 -1.456 1.134 2.910
O5 -1.919 -1.630 0.976 0.452 0.371 -0.747
C6 -0.329 -1.336 -0.730 -5.417 -2.881 -5.707
C7 0.992 -1.059 -0.573 4.654 2.503 -0.184
C8 1.641 -0.830 0.599 3.036 -0.481 -3.803
C9 3.017 -0.520 0.212 1.130 1.640 0.681
C10 3.024 -0.169 -1.095 -3.886 -2.848 0.234
O11 1.751 -0.620 -1.780 0.935 0.390 5.279
H12 -2.986 1.899 0.899 1.794 -1.626 2.144
H13 -1.664 1.465 2.308 0.233 0.101 -0.758
H14 -2.950 0.120 1.888 1.985 3.048 -1.232
H15 -1.416 2.484 -0.806 0.683 -2.932 0.043
H16 -0.367 1.167 -1.188 8.861 -7.410 -15.276
H17 -0.113 2.002 0.040 1.888 0.510 1.768
H18 -0.613 -0.931 -1.767 0.207 -0.086 1.202
H19 -0.604 -2.433 -0.997 0.722 1.358 1.064
H20 1.461 -1.176 1.532 -1.311 -0.806 2.548
H21 3.941 -0.428 0.891 -1.814 0.015 -1.127
H22 3.684 0.139 -1.792 2.193 0.862 -1.770

# C=C[C@@H](S)OC(=O)Cc1ccc(OC)cc1

Energy above the relaxed shape: 2.948 eV

atom x y z Fx Fy Fz
C1 -5.234 -1.164 0.615 -6.425 1.018 -3.151
C2 -5.066 -0.225 -0.324 -0.253 -0.998 -0.303
C3 -3.805 0.447 -0.672 -1.552 1.266 5.148
S4 -4.159 2.262 -0.374 0.863 -0.632 -0.529
O5 -2.855 -0.048 0.295 1.204 0.560 -1.823
C6 -1.569 0.228 -0.075 0.929 1.059 -0.177
O7 -1.237 0.927 -1.042 -1.048 -1.781 2.002
C8 -0.585 -0.345 1.000 -1.970 0.941 -1.338
C9 0.797 -0.123 0.567 -0.435 -0.411 1.495
C10 1.523 -1.181 0.128 7.129 8.467 -0.085
C11 2.958 -0.903 -0.246 -5.940 -2.556 1.410
C12 3.470 0.273 0.025 3.865 0.989 -1.349
O13 4.789 0.547 -0.325 -1.157 2.462 1.629
C14 5.633 -0.386 -0.861 -5.136 -3.832 0.148
C15 2.732 1.280 0.550 -0.560 4.943 1.832
C16 1.385 1.092 0.852 1.056 2.238 0.246
H17 -6.356 -1.579 0.732 2.881 0.853 -0.167
H18 -4.575 -1.372 1.306 3.373 -1.358 3.183
H19 -5.866 0.065 -0.970 -0.557 -0.062 -0.234
H20 -3.522 0.366 -1.632 1.315 -0.554 -3.189
H21 -3.000 2.598 -0.987 -0.339 0.209 0.188
H22 -0.798 -1.391 1.107 -0.260 -0.509 0.194
H23 -0.869 0.179 1.919 0.222 -0.181 -0.047
H24 1.150 -2.007 -0.059 -3.444 -7.829 -1.601
H25 3.479 -1.689 -0.632 1.461 -1.816 -1.018
H26 6.527 0.001 -0.955 4.324 1.893 -0.588
H27 5.626 -1.316 -0.286 0.516 0.108 0.571
H28 5.178 -0.751 -1.772 0.430 0.163 -0.986
H29 3.222 2.382 0.772 -1.127 -3.170 -0.665
H30 0.825 1.965 1.325 0.631 -1.477 -0.798

# O=C(B(O)O)C(=O)c1ccncc1

Energy above the relaxed shape: 0.393 eV

atom x y z Fx Fy Fz
O1 1.618 1.598 0.687 -0.005 -0.042 0.018
C2 1.350 0.454 1.023 -0.016 0.087 -0.027
B3 1.643 -0.012 2.536 -0.007 -0.011 0.006
O4 2.341 0.833 3.325 -0.005 -0.005 -0.018
O5 1.132 -1.177 2.978 -0.002 -0.011 0.019
C6 0.861 -0.538 -0.025 -0.016 -0.232 -0.156
O7 1.509 -1.558 -0.129 -0.006 0.021 0.004
C8 -0.309 -0.228 -0.889 -0.060 2.050 1.277
C9 -1.042 0.947 -0.766 0.082 0.370 0.308
C10 -2.141 1.130 -1.600 -0.042 0.009 -0.034
N11 -2.534 0.242 -2.514 -0.452 0.301 -0.193
C12 -1.817 -0.883 -2.621 -1.958 1.197 -0.942
C13 -0.762 -1.073 -1.829 3.650 -5.905 -0.634
H14 2.578 1.631 2.842 0.008 0.009 0.000
H15 1.327 -1.347 3.903 -0.001 0.003 -0.013
H16 -0.767 1.712 -0.056 -0.047 0.046 -0.005
H17 -2.731 2.034 -1.530 0.014 -0.015 0.002
H18 -2.153 -1.588 -3.369 0.156 -0.050 0.109
H19 -0.156 -2.087 -1.954 -1.295 2.180 0.279

# CS(=O)(=O)CO/C=C\CC#N

Energy above the relaxed shape: 4.226 eV

atom x y z Fx Fy Fz
C1 -2.254 0.872 0.039 0.247 4.051 4.199
S2 -1.828 -0.284 1.208 -11.967 -10.109 -6.988
O3 -1.037 0.277 2.053 9.652 6.655 10.101
O4 -2.978 -1.127 1.753 2.766 2.774 -1.982
C5 -0.971 -1.500 0.256 2.433 -0.363 -0.719
O6 0.264 -0.970 -0.324 0.822 0.477 -0.160
C7 1.433 -0.744 0.482 -5.265 -2.126 2.335
C8 2.427 -0.012 0.039 0.733 -2.774 6.340
C9 2.377 0.453 -1.229 2.616 5.995 -9.439
C10 1.361 1.569 -1.592 10.400 -10.410 2.665
N11 0.582 2.299 -1.633 -9.844 9.357 -1.036
H12 -1.360 1.363 -0.282 0.502 0.108 -0.522
H13 -2.851 0.519 -0.647 -2.796 -1.938 -3.875
H14 -2.877 1.672 0.620 1.121 -1.367 -0.838
H15 -0.680 -2.303 0.941 -0.444 0.036 0.106
H16 -1.539 -1.909 -0.598 0.117 0.402 0.612
H17 1.125 -1.152 1.526 1.686 0.872 -1.614
H18 3.228 0.085 0.862 -0.950 0.286 -2.064
H19 3.428 1.078 -1.437 -2.441 -1.651 0.259
H20 2.241 -0.110 -2.258 0.610 -0.278 2.621

# C=C[C@@H]1C=CCC[C@H]1OC

Energy above the relaxed shape: 0.533 eV

atom x y z Fx Fy Fz
C1 1.764 -0.747 2.397 0.746 0.720 5.109
C2 1.617 -1.147 1.205 -0.119 -2.707 -3.954
C3 1.263 -0.312 0.042 -1.436 0.550 -1.852
C4 1.308 1.160 0.286 0.115 0.328 0.389
C5 0.228 1.949 0.357 2.107 2.472 0.624
C6 -1.132 1.490 0.198 -1.873 -0.202 0.599
C7 -1.243 -0.018 0.354 0.367 0.255 0.455
C8 -0.175 -0.672 -0.466 0.613 -1.737 -1.162
O9 -0.255 -0.335 -1.866 1.016 1.007 0.573
C10 -1.404 -0.762 -2.534 1.314 -0.810 -0.364
H11 1.614 0.271 2.708 0.014 0.387 -0.168
H12 2.045 -1.415 3.234 -0.257 0.271 -0.733
H13 1.732 -2.226 0.955 0.028 0.786 0.274
H14 1.914 -0.524 -0.834 -0.179 -0.105 0.595
H15 2.301 1.556 0.454 -0.036 0.261 0.015
H16 0.378 3.078 0.589 -0.185 -2.044 -0.542
H17 -1.780 1.968 0.954 0.215 -0.100 -0.206
H18 -1.546 1.811 -0.754 0.027 -0.011 -0.283
H19 -2.221 -0.354 0.067 -0.510 -0.259 -0.113
H20 -1.083 -0.308 1.406 -0.073 0.128 -0.295
H21 -0.269 -1.787 -0.476 -0.055 0.511 0.497
H22 -2.262 -0.286 -2.170 -1.478 0.749 0.450
H23 -1.492 -1.834 -2.389 -0.325 -0.399 -0.177
H24 -1.268 -0.539 -3.596 -0.036 -0.052 0.272

# C[S@@](=O)c1ccc(C(=O)O)cc1

Energy above the relaxed shape: 1.331 eV

atom x y z Fx Fy Fz
C1 -1.775 -1.535 2.400 2.850 -3.455 3.457
S2 -1.042 -0.009 2.686 3.485 1.054 2.077
O3 0.228 -0.265 3.526 -2.188 0.291 -0.658
C4 -0.322 0.264 1.098 -2.935 -0.325 -1.613
C5 0.965 0.003 0.838 2.989 0.163 0.983
C6 1.506 0.250 -0.416 0.009 0.004 -2.084
C7 0.670 0.624 -1.506 0.574 -0.393 1.483
C8 1.233 0.832 -2.895 -3.504 -0.478 2.361
O9 0.482 1.099 -3.794 0.450 0.415 -1.052
O10 2.492 0.571 -2.948 2.830 0.741 -4.369
C11 -0.717 0.750 -1.236 0.743 0.995 -2.921
C12 -1.179 0.574 0.011 -2.687 0.527 2.501
H13 -2.210 -1.967 3.358 0.543 0.845 -1.109
H14 -2.463 -1.449 1.711 -3.941 0.629 -3.438
H15 -1.053 -2.283 1.996 -0.147 0.669 0.512
H16 1.654 -0.251 1.658 -0.573 -0.021 -0.334
H17 2.579 0.101 -0.635 -0.767 0.108 0.433
H18 2.714 0.771 -3.975 -0.377 -0.782 3.288
H19 -1.377 1.105 -2.066 0.606 -0.580 0.840
H20 -2.305 0.768 0.224 2.040 -0.407 -0.361